## Isomers of C14H25N3O3, computed (gas phase, 298.15 K, machine-learned potential, ±1.3 kJ/mol)

| isomer | ΔH relative to the lowest isomer listed (kJ/mol) |
| --- | --- |
| CO[C@@]12CN[C@@H](N(C)C)C[C@H]1CC[C@@H](/C(C=O)=N/O)C2 | 22.1 |
| CO[C@@]12CN[C@@H](N(C)C)C[C@@H]1CC[C@H](/C(C=O)=N\O)C2 | 31.5 |
| CO[C@@]12CN[C@@H](N(C)C)C[C@@H]1CC[C@@H](/C(C=O)=N/O)C2 | 21.9 |
| CO[C@@]12CN[C@@H](N(C)C)C[C@H]1CC[C@H](/C(C=O)=N\O)C2 | 0.0 |